Enthalpies of isomers (calculated, isolated molecules, 298.15 K, ±2 kJ/mol)

**C9H13BO**

{"isomer": "Cc1ccc(BCCO)cc1", "enthalpy_above_the_lowest_of_these_kj_per_mol": 0}
{"isomer": "Cc1ccc(CBCO)cc1", "enthalpy_above_the_lowest_of_these_kj_per_mol": 17}
{"isomer": "B(Cc1ccco1)C1CCC1", "enthalpy_above_the_lowest_of_these_kj_per_mol": 151}

**C8H7ClF3NO**

{"isomer": "FC(F)(F)O[C@@H](Cl)Cc1ccncc1", "enthalpy_above_the_lowest_of_these_kj_per_mol": 0}
{"isomer": "CN(O)c1cccc(C(F)(F)F)c1Cl", "enthalpy_above_the_lowest_of_these_kj_per_mol": 162}

**C10H16F3N5O3**

{"isomer": "NN[C@@H]1C[C@@](N)(C(N)=O)CC[C@@](C(=O)C=O)(C(F)(F)F)N1", "enthalpy_above_the_lowest_of_these_kj_per_mol": 0}
{"isomer": "NN[C@@H]1C[C@@](N)(C(N)=O)CC[C@](C(=O)C=O)(C(F)(F)F)N1", "enthalpy_above_the_lowest_of_these_kj_per_mol": 3}
{"isomer": "NN[C@@H]1C[C@](N)(C(N)=O)CC[C@@](C(=O)C=O)(C(F)(F)F)N1", "enthalpy_above_the_lowest_of_these_kj_per_mol": 4}
{"isomer": "NN[C@@H]1C[C@](N)(C(N)=O)CC[C@](C(=O)C=O)(C(F)(F)F)N1", "enthalpy_above_the_lowest_of_these_kj_per_mol": 5}